**Computed acidities (isolated molecules, 298.15 K, machine-learned potential, ±2 kJ/mol)**

C#Cc1cnccc1C1CC1:

ion formed: atom | deprotonation enthalpy (kJ/mol)
[C-]#Cc1cnccc1C1CC1: C | 1531.3

C#Cc1cnccc1CC:

[C-]#Cc1cnccc1CC: C | 1528.7

C#Cc1cnccc1NC(C)=O:

C#Cc1cnccc1[N-]C(C)=O: N | 1428.9
[C-]#Cc1cnccc1NC(C)=O: C | 1485.2
C#Cc1cnccc1NC([CH2-])=O: C | 1498.2

C#Cc1cnccc1O:

C#Cc1cnccc1[O-]: O | 1405.5
[C-]#Cc1cnccc1O: C | 1493.8

C#Cc1cnccc1S(C)(=O)=O:

[C-]#Cc1cnccc1S(C)(=O)=O: C | 1480.9
C#Cc1cnccc1S([CH2-])(=O)=O: C | 1485.9

C#Cc1cnccc1SC:

[C-]#Cc1cnccc1SC: C | 1513.5